**Bond dissociation enthalpy by substituent, calculated (isolated molecules, 298.15 K, ±3 kJ/mol)**

substituent,molecule,product,bond dissociation enthalpy (kJ/mol)
phenyl,Nc1cccc(C(=O)OCc2ccccc2)c1,Nc1c[c]cc(C(=O)OCc2ccccc2)c1 + [H],471
isopropyl,CC(C)COC(=O)c1cccc(N)c1,CC(C)COC(=O)c1c[c]cc(N)c1 + [H],471
ethyl,CCCOC(=O)c1cccc(N)c1,CCCOC(=O)c1c[c]cc(N)c1 + [H],471
amino,NCOC(=O)c1cccc(N)c1,NCOC(=O)c1c[c]cc(N)c1 + [H],471
methyl,CCOC(=O)c1cccc(N)c1,CCOC(=O)c1c[c]cc(N)c1 + [H],471
vinyl,C=CCOC(=O)c1cccc(N)c1,C=CCOC(=O)c1c[c]cc(N)c1 + [H],472
benzyl,Nc1cccc(C(=O)OCCc2ccccc2)c1,Nc1c[c]cc(C(=O)OCCc2ccccc2)c1 + [H],472
methylthio,CSCOC(=O)c1cccc(N)c1,CSCOC(=O)c1c[c]cc(N)c1 + [H],472
H,COC(=O)c1cccc(N)c1,COC(=O)c1c[c]cc(N)c1 + [H],472
methoxycarbonyl,COC(=O)COC(=O)c1cccc(N)c1,COC(=O)COC(=O)c1c[c]cc(N)c1 + [H],472
methoxy,COCOC(=O)c1cccc(N)c1,COCOC(=O)c1c[c]cc(N)c1 + [H],472
ethynyl,C#CCOC(=O)c1cccc(N)c1,C#CCOC(=O)c1c[c]cc(N)c1 + [H],472
acetamido,CC(=O)NCOC(=O)c1cccc(N)c1,CC(=O)NCOC(=O)c1c[c]cc(N)c1 + [H],472
mercapto,Nc1cccc(C(=O)OCS)c1,Nc1c[c]cc(C(=O)OCS)c1 + [H],472
hydroxymethyl,Nc1cccc(C(=O)OCCO)c1,Nc1c[c]cc(C(=O)OCCO)c1 + [H],472
acetoxy,CC(=O)OCOC(=O)c1cccc(N)c1,CC(=O)OCOC(=O)c1c[c]cc(N)c1 + [H],472
acetyl,CC(=O)COC(=O)c1cccc(N)c1,CC(=O)COC(=O)c1c[c]cc(N)c1 + [H],472
chloro,Nc1cccc(C(=O)OCCl)c1,Nc1c[c]cc(C(=O)OCCl)c1 + [H],472
carbamoyl,NC(=O)COC(=O)c1cccc(N)c1,NC(=O)COC(=O)c1c[c]cc(N)c1 + [H],473
cyano,N#CCOC(=O)c1cccc(N)c1,N#CCOC(=O)c1c[c]cc(N)c1 + [H],473